Conformers (calculated, gas phase, atoms numbered as in the SMILES, hydrogens last, from a machine-learned potential, ±0.1 kcal/mol)

O=C(COc1ccccc1)[C@@H](O)c1cccs1:

conformer  shape                                                                                                                          energy above the lowest (kcal/mol)
1          O1-C2-C3-O4 149°; C2-C3-O4-C5 -69°; C3-O4-C5-C6 178°; O1-C2-C11-O12 -6°; C2-C11-O12-H26 3°; hydrogen bond O12-H···O1 1.99 Å    0.00
2          O1-C2-C3-O4 151°; C2-C3-O4-C5 -72°; C3-O4-C5-C6 -178°; O1-C2-C11-O12 -5°; C2-C11-O12-H26 2°; hydrogen bond O12-H···O1 1.99 Å   0.06
3          O1-C2-C3-O4 146°; C2-C3-O4-C5 167°; C3-O4-C5-C6 6°; O1-C2-C11-O12 -3°; C2-C11-O12-H26 1°; hydrogen bond O12-H···O1 1.99 Å      0.21
4          O1-C2-C3-O4 147°; C2-C3-O4-C5 170°; C3-O4-C5-C6 -175°; O1-C2-C11-O12 -4°; C2-C11-O12-H26 1°; hydrogen bond O12-H···O1 1.99 Å   0.21
5          O1-C2-C3-O4 -163°; C2-C3-O4-C5 89°; C3-O4-C5-C6 168°; O1-C2-C11-O12 -18°; C2-C11-O12-H26 15°; hydrogen bond O12-H···O1 2.02 Å  0.84

COc1ccc([C@@H](N)CC(F)(F)F)cc1:

conformer  shape                                                                                          energy above the lowest (kcal/mol)
1          C1-O2-C3-C4 -2°; C5-C6-C7-N8 -40°; C6-C7-N8-H22 -177°; C6-C7-C9-C10 166°; C7-C9-C10-F11 -58°   0.00
2          C1-O2-C3-C4 2°; C5-C6-C7-N8 130°; C6-C7-N8-H22 -170°; C6-C7-C9-C10 68°; C7-C9-C10-F11 -67°     1.01
3          C1-O2-C3-C4 -180°; C5-C6-C7-N8 -59°; C6-C7-N8-H22 -56°; C6-C7-C9-C10 62°; C7-C9-C10-F11 51°    1.69
4          C1-O2-C3-C4 -1°; C5-C6-C7-N8 98°; C6-C7-N8-H22 53°; C6-C7-C9-C10 162°; C7-C9-C10-F11 -180°     2.43
5          C1-O2-C3-C4 -180°; C5-C6-C7-N8 102°; C6-C7-N8-H22 173°; C6-C7-C9-C10 163°; C7-C9-C10-F11 -60°  2.54

COC(=O)/C=C/C=C\CCl:

conformer  shape                                                                    energy above the lowest (kcal/mol)
1          C1-O2-C3-O4 0°; O2-C3-C5-C6 -179°; C5-C6-C7-C8 179°; C7-C8-C9-Cl10 120°  0.00
2          C1-O2-C3-O4 0°; O2-C3-C5-C6 0°; C5-C6-C7-C8 179°; C7-C8-C9-Cl10 117°     0.67
3          C1-O2-C3-O4 0°; O2-C3-C5-C6 178°; C5-C6-C7-C8 -41°; C7-C8-C9-Cl10 102°   2.25
4          C1-O2-C3-O4 -1°; O2-C3-C5-C6 -2°; C5-C6-C7-C8 -40°; C7-C8-C9-Cl10 102°   3.16
5          C1-O2-C3-O4 0°; O2-C3-C5-C6 2°; C5-C6-C7-C8 41°; C7-C8-C9-Cl10 134°      3.53

COC(=O)/C=C\C=C/CCl:

conformer  shape                                                                   energy above the lowest (kcal/mol)
1          C1-O2-C3-O4 0°; O2-C3-C5-C6 177°; C5-C6-C7-C8 178°; C7-C8-C9-Cl10 112°  0.00
2          C1-O2-C3-O4 0°; O2-C3-C5-C6 1°; C5-C6-C7-C8 177°; C7-C8-C9-Cl10 114°    1.71
3          C1-O2-C3-O4 0°; O2-C3-C5-C6 170°; C5-C6-C7-C8 55°; C7-C8-C9-Cl10 128°   3.14
4          C1-O2-C3-O4 2°; O2-C3-C5-C6 24°; C5-C6-C7-C8 64°; C7-C8-C9-Cl10 -120°   4.91

CC[C@@H]1CCN=N1:

conformer  shape              energy above the lowest (kcal/mol)
1          C1-C2-C3-C4 -177°  0.00
2          C1-C2-C3-C4 53°    0.11
3          C1-C2-C3-C4 -74°   0.27
4          C1-C2-C3-C4 178°   0.46

COC(=O)CNc1cccc(O)c1:

conformer  shape                                                                                         energy above the lowest (kcal/mol)
1          C1-O2-C3-O4 -1°; O2-C3-C5-N6 169°; C3-C5-N6-C7 164°; C5-N6-C7-C8 -164°; C10-C11-O12-H23 0°    0.00
2          C1-O2-C3-O4 -1°; O2-C3-C5-N6 169°; C3-C5-N6-C7 164°; C5-N6-C7-C8 19°; C10-C11-O12-H23 0°      0.25
3          C1-O2-C3-O4 1°; O2-C3-C5-N6 -169°; C3-C5-N6-C7 -163°; C5-N6-C7-C8 -19°; C10-C11-O12-H23 180°  0.41
4          C1-O2-C3-O4 -1°; O2-C3-C5-N6 170°; C3-C5-N6-C7 162°; C5-N6-C7-C8 -162°; C10-C11-O12-H23 180°  0.56
5          C1-O2-C3-O4 1°; O2-C3-C5-N6 -155°; C3-C5-N6-C7 63°; C5-N6-C7-C8 21°; C10-C11-O12-H23 -1°      1.24